Isomers, calculated (isolated molecules, 298.15 K)

C7H14O2 (±0.4 kcal/mol):

isomer	ΔH relative to the lowest isomer listed (kcal/mol)
COC[C@H](C)CC(C)=O	20.0
CCCOC(=O)CCC	0.0
CCCC(=O)CCOC	22.2
OCC[C@H]1CCCCO1	15.4
CC(C)(C)CO/C=C\O	29.7
CCCCCOC(C)=O	0.3

C7H13NO (±0.4 kcal/mol):

isomer	ΔH relative to the lowest isomer listed (kcal/mol)
CC(C)(C)CC(N)=C=O	17.9
C1C[C@H]2CNCO[C@@H]2C1	6.0
COC1=C[C@H](N(C)C)C1	48.4
CCC[C@](O)(C#N)CC	0.0
CC#CC[C@H](N)CCO	32.8

C7H14N2O (±0.5 kcal/mol):

isomer	ΔH relative to the lowest isomer listed (kcal/mol)
C=C(NOCN)C1CCC1	28.4
C=C[C@H](O)N/C=C\N(C)C	0.0
C#CCC[C@](N)(O)N(C)C	4.5

C9H20NOP (±0.2 kcal/mol):

isomer	ΔH relative to the lowest isomer listed (kcal/mol)
CP(C)[C@H]1CCCC[C@@H]1[C@@H](N)O	1.4
CP(C)[C@H]1CCCC[C@@H]1[C@H](N)O	0.0
CP(C)[C@H]1CCCC[C@H]1[C@H](N)O	2.0
CP(C)[C@H]1CCCC[C@H]1[C@@H](N)O	2.9

C16H12Cl2 (±0.8 kcal/mol):

isomer	ΔH relative to the lowest isomer listed (kcal/mol)
C=C(/C=C/c1ccc(Cl)cc1)c1ccc(Cl)cc1	0.0
Clc1ccc([C@@H]2[C@H]3[C@H](c4ccc(Cl)cc4)[C@@H]23)cc1	30.7

C14H12N2S (±0.3 kcal/mol):

isomer	ΔH relative to the lowest isomer listed (kcal/mol)
C=C[C@H](CC#N)S/C=C/c1ccc(C#N)cc1	0.0
C=C[C@H](CC#N)S/C=C\c1ccc(C#N)cc1	0.1

C11H15N3O (±0.2 kcal/mol):

isomer	ΔH relative to the lowest isomer listed (kcal/mol)
C/N=C(/Cc1ccc(N)cc1)NC(C)=O	0.2
C/N=C(\Cc1ccc(N)cc1)NC(C)=O	0.0

C13H14N2O2 (±0.7 kcal/mol):

isomer	ΔH relative to the lowest isomer listed (kcal/mol)
C#CCCN(C)/C=C/c1ccc([N+](=O)[O-])cc1	89.6
c1cc(COCOCc2ccncc2)ccn1	0.0